# Computed vibrations (isolated molecules, harmonic)

## C#CC(=C)CO/C=C/C#N, C8H7NO

Vibrational wavenumbers, cm⁻¹: 49, 75, 76, 150, 154, 233, 256, 263, 301, 436, 499, 508, 527, 550, 634, 635, 670, 748, 796, 864, 941, 976, 982, 1018, 1053, 1058, 1257, 1270, 1275, 1307, 1366, 1431, 1440, 1506, 1670, 1685, 2162, 2278, 3018, 3061, 3175, 3215, 3230, 3277, 3460
Zero-point energy: 79.4 kcal/mol
Entropy at 298.15 K (vibrations below 60 cm^-1 counted as 60): 422.6 J/(mol K)
Rotational constants (GHz): 3.899, 0.507, 0.450

## C#CC(=C)CO/C=C/C=C, C9H10O

Vibrational wavenumbers, cm⁻¹: 47, 74, 76, 145, 156, 183, 240, 270, 286, 346, 422, 493, 524, 542, 628, 635, 664, 667, 749, 844, 862, 904, 938, 945, 968, 982, 1022, 1031, 1054, 1197, 1235, 1265, 1272, 1298, 1322, 1366, 1428, 1438, 1462, 1507, 1650, 1674, 1703, 2160, 3009, 3049, 3147, 3153, 3173, 3192, 3197, 3245, 3275, 3461
Zero-point energy: 100.9 kcal/mol
Entropy at 298.15 K (vibrations below 60 cm^-1 counted as 60): 431.9 J/(mol K)
Rotational constants (GHz): 3.124, 0.518, 0.445

## C#CC(=C)CO/C=C\C=C, C9H10O

Vibrational wavenumbers, cm⁻¹: 22, 44, 98, 128, 131, 167, 256, 296, 352, 372, 401, 504, 509, 535, 632, 661, 685, 740, 749, 790, 841, 913, 915, 927, 939, 961, 994, 1029, 1062, 1156, 1198, 1252, 1265, 1316, 1328, 1394, 1413, 1438, 1474, 1501, 1647, 1673, 1708, 2158, 3023, 3103, 3147, 3163, 3167, 3178, 3196, 3243, 3267, 3461
Zero-point energy: 100.8 kcal/mol
Entropy at 298.15 K (vibrations below 60 cm^-1 counted as 60): 429.7 J/(mol K)
Rotational constants (GHz): 4.723, 0.518, 0.497

## C#CC(=C)CO/C=C/COC, C9H12O2

Vibrational wavenumbers, cm⁻¹: 40, 45, 71, 94, 105, 129, 192, 232, 242, 262, 280, 341, 381, 435, 480, 525, 551, 629, 662, 675, 749, 816, 863, 938, 965, 968, 982, 996, 1040, 1054, 1138, 1172, 1187, 1226, 1241, 1261, 1272, 1275, 1315, 1374, 1422, 1428, 1438, 1480, 1500, 1507, 1512, 1523, 1674, 1714, 2161, 2972, 2991, 3007, 3009, 3044, 3049, 3141, 3173, 3196, 3206, 3275, 3462
Zero-point energy: 118.8 kcal/mol
Entropy at 298.15 K (vibrations below 60 cm^-1 counted as 60): 468.8 J/(mol K)
Rotational constants (GHz): 2.856, 0.352, 0.321